## Electron affinities of radicals (calculated, gas phase, 298.15 K, ±0.5 kcal/mol)

radical: anion, electron affinity (kcal/mol)
- COCNC(=O)[C](N)O: COCNC(=O)[C-](N)O, 24.6
- COCNC(=O)C([NH])O: COCNC(=O)C([NH-])O, 43.4
- CPc1ccc([NH])cc1: CPc1ccc([NH-])cc1, 45.4
- [CH2]C(=O)N=CC(=C)C: C=C(C)C=NC([CH2-])=O, 49.1
- COCNC(=O)C(N)[O]: COCNC(=O)C(N)[O-], 65.2
- COC[N]C(=O)C(N)O: COC[N-]C(=O)C(N)O, 76.6